**Vibrations, computed (isolated molecules, harmonic)**

O=C(O)CC(=O)OCBr, C4H5BrO4

Vibrational wavenumbers, cm⁻¹: 29, 50, 56, 77, 143, 292, 307, 395, 437, 521, 578, 647, 657, 664, 773, 857, 909, 957, 993, 1081, 1160, 1183, 1264, 1294, 1316, 1350, 1412, 1457, 1480, 1822, 1838, 3092, 3134, 3150, 3224, 3769
Zero-point energy: 60.6 kcal/mol
Entropy at 298.15 K (vibrations below 60 cm^-1 counted as 60): 419.9 J/(mol K)
Rotational constants (GHz): 3.825, 0.407, 0.403

O=C(O)CC(=O)OCCc1ccccc1, C11H12O4

Vibrational wavenumbers, cm⁻¹: 33, 38, 57, 70, 90, 105, 140, 193, 227, 255, 356, 381, 401, 412, 431, 501, 538, 576, 582, 628, 640, 660, 713, 767, 779, 788, 845, 861, 907, 923, 966, 968, 988, 990, 1006, 1020, 1046, 1049, 1086, 1116, 1158, 1172, 1201, 1217, 1228, 1238, 1270, 1288, 1316, 1333, 1360, 1378, 1387, 1411, 1461, 1484, 1490, 1518, 1533, 1631, 1653, 1806, 1828, 3050, 3066, 3099, 3100, 3124, 3163, 3167, 3181, 3188, 3199, 3207, 3728
Zero-point energy: 135.5 kcal/mol
Entropy at 298.15 K (vibrations below 60 cm^-1 counted as 60): 494.0 J/(mol K)
Rotational constants (GHz): 0.851, 0.547, 0.416

O=C(O)CC(=O)OCOC(F)(F)F, C5H5F3O5

Vibrational wavenumbers, cm⁻¹: 24, 26, 41, 52, 68, 108, 159, 205, 306, 342, 395, 430, 457, 516, 542, 580, 612, 649, 658, 660, 687, 787, 862, 874, 910, 978, 1068, 1103, 1161, 1172, 1186, 1209, 1261, 1278, 1317, 1334, 1362, 1413, 1455, 1465, 1518, 1822, 1840, 3092, 3125, 3151, 3202, 3769
Zero-point energy: 73.2 kcal/mol
Entropy at 298.15 K (vibrations below 60 cm^-1 counted as 60): 475.1 J/(mol K)
Rotational constants (GHz): 1.944, 0.331, 0.322

O=C(O)CCC(=O)OCBr, C5H7BrO4

Vibrational wavenumbers, cm⁻¹: 22, 38, 58, 70, 99, 213, 265, 288, 337, 418, 510, 539, 566, 634, 644, 662, 686, 830, 832, 962, 980, 1009, 1048, 1098, 1162, 1188, 1229, 1266, 1291, 1326, 1334, 1410, 1440, 1460, 1465, 1480, 1816, 1822, 3068, 3077, 3123, 3133, 3136, 3222, 3772
Zero-point energy: 78.7 kcal/mol
Entropy at 298.15 K (vibrations below 60 cm^-1 counted as 60): 442.4 J/(mol K)
Rotational constants (GHz): 3.203, 0.320, 0.318

O=C(O)CCC(=O)OCC(F)(F)F, C6H7F3O4

Vibrational wavenumbers, cm⁻¹: 14, 35, 41, 61, 92, 104, 179, 209, 256, 286, 309, 363, 436, 508, 525, 541, 563, 594, 634, 642, 656, 712, 830, 852, 926, 978, 983, 1014, 1060, 1105, 1168, 1205, 1209, 1212, 1245, 1269, 1316, 1321, 1327, 1413, 1440, 1459, 1461, 1467, 1500, 1807, 1819, 3069, 3077, 3090, 3122, 3136, 3150, 3772
Zero-point energy: 88.0 kcal/mol
Entropy at 298.15 K (vibrations below 60 cm^-1 counted as 60): 480.4 J/(mol K)
Rotational constants (GHz): 2.095, 0.303, 0.296